Reaction thermochemistry (computed, isolated molecules, 298.15 K, ±0.7 kcal/mol)

reaction: type | reaction enthalpy (kcal/mol)
- C=Cc1cccc(C(=O)NC)c1 + C=CC=C ⇌ CNC(=O)c1cccc(C2CC=CCC2)c1: Diels-Alder reaction with 1,3-butadiene | -37.7
- C=Cc1cccc(C(=O)NC)c1 + Br ⇌ CNC(=O)c1cccc(C(C)Br)c1: addition of hydrogen bromide to the C=C bond | -16.6
- O=C(O)c1nc(Cl)c[nH]1 + O[N+](=O)[O-] ⇌ O=C(O)c1nc(Cl)c([N+](=O)[O-])[nH]1 + O: nitration of the aromatic ring with nitric acid | -22.0
- O=C(O)c1nc(Cl)c[nH]1 + CN ⇌ CNC(=O)c1nc(Cl)c[nH]1 + O: condensation of the acid with methylamine | -11.4
- C#CC(N)C(=O)NCSC + [H][H] ⇌ C=CC(N)C(=O)NCSC: hydrogenation of the C#C bond to C=C | -43.7
- C#CC(N)C(=O)NCSC + C ⇌ C#CCN + CSCNC(C)=O: exchange of groups with methane | 4.0
- NCC(C=O)CC1CC1 + O ⇌ NCC(CC1CC1)C(O)O: hydration of the carbonyl group | -9.7
- NCC(C=O)CC1CC1 + NO ⇌ NCC(C=NO)CC1CC1 + O: oxime formation | -11.9
- SCC#CCc1ccccc1 + ClCl ⇌ SC(Cl)C#CCc1ccccc1 + Cl: chlorination of a saturated carbon | -25.4
- SCC#CCc1ccccc1 + [H][H] ⇌ SCC=CCc1ccccc1: hydrogenation of the C#C bond to C=C | -42.3
- COC(=O)c1cccc(Cc2ccccc2)c1 + ClCl ⇌ COC(=O)c1ccc(Cl)c(Cc2ccccc2)c1 + Cl: chlorination of the aromatic ring | -30.0
- COC(=O)c1cccc(Cc2ccccc2)c1 + ClCl ⇌ COC(=O)c1cccc(C(Cl)c2ccccc2)c1 + Cl: chlorination of a saturated carbon | -27.7
- NN(C1NCNCC1C(F)(F)F)C(F)(F)F + C ⇌ CC1CNCNC1N(N)C(F)(F)F + FC(F)F: exchange of groups with methane | 6.6
- NN(C1NCNCC1C(F)(F)F)C(F)(F)F + ClCl ⇌ NN(C(F)(F)F)C1(Cl)NCNCC1C(F)(F)F + Cl: chlorination of a saturated carbon | -28.7
- OCCOC=CC1CCC1 + C=CC=C ⇌ OCCOC1CC=CCC1C1CCC1: Diels-Alder reaction with 1,3-butadiene | -37.7
- OCCOC=CC1CCC1 + Cl ⇌ OCCOC(Cl)CC1CCC1: addition of hydrogen chloride to the C=C bond | -15.9